Computed enthalpies of isomers (isolated molecules, 298.15 K):

C13H23N5O4 (±0.014 eV)

| isomer | relative enthalpy (eV) |
| --- | --- |
| COC(=O)[C@@]1(NO)CC[C@@H](N[C@@H](/C=N/O)[C@@H]2[C@@H]3CCN[C@@H]32)N1 | 0.012 |
| COC(=O)[C@@]1(NO)CC[C@@H](N[C@@H](/C=N/O)[C@@H]2[C@H]3CCN[C@H]32)N1 | 0.000 |
| COC(=O)[C@@]1(NO)CC[C@@H](N[C@H](/C=N/O)[C@H]2[C@@H]3CCN[C@@H]32)N1 | 0.063 |

C13H15NS (±0.011 eV)

| isomer | relative enthalpy (eV) |
| --- | --- |
| C=C[C@@H](S/C=C/c1ccncc1)C(=C)C | 0.000 |
| C=C[C@@H](S/C=C\c1ccncc1)C(=C)C | 0.017 |

C12H14ClF (±0.03 eV)

| isomer | relative enthalpy (eV) |
| --- | --- |
| F[C@H]1CC[C@@H](c2ccc(Cl)cc2)CC1 | 0.002 |
| Fc1ccc([C@H]2CC[C@@H](Cl)CC2)cc1 | 0.000 |

C12H18S (±0.02 eV)

| isomer | relative enthalpy (eV) |
| --- | --- |
| C#CC/C=C/S[C@@H](C=C)C(C)(C)C | 2.931 |
| CSCC[C@@H](C)Cc1ccccc1 | 0.000 |
| C=C[C@@H](S/C=C/C(=C)C)C1CCC1 | 2.410 |